# Bond strengths, computed (isolated molecules, 298.15 K, from a machine-learned potential, ±0.02 eV)

## NCc1ccnc(C=O)n1

| bond | radicals formed | bond dissociation enthalpy (eV) |
| --- | --- | --- |
| C-H | NCc1[c]cnc(C=O)n1 + [H] | 4.964 |
| C-H | NCc1c[c]nc(C=O)n1 + [H] | 4.656 |
| N-H | [NH]Cc1ccnc(C=O)n1 + [H] | 4.323 |
| C-C | [CH2]N + O=Cc1n[c]ccn1 | 4.044 |
| C-H | NCc1ccnc([C]=O)n1 + [H] | 3.991 |
| C-C | NCc1ccn[c]n1 + [CH]=O | 3.965 |
| C-N | [NH2] + [CH2]c1ccnc(C=O)n1 | 3.311 |
| C-H | N[CH]c1ccnc(C=O)n1 + [H] | 3.269 |

## NCc1ccnc(CN)n1

| bond | radicals formed | bond dissociation enthalpy (eV) |
| --- | --- | --- |
| C-H | NCc1[c]cnc(CN)n1 + [H] | 4.968 |
| C-H | NCc1c[c]nc(CN)n1 + [H] | 4.614 |
| N-H | [NH]Cc1ccnc(CN)n1 + [H] | 4.358 |
| N-H | [NH]Cc1nccc(CN)n1 + [H] | 4.331 |
| C-C | NCc1ccn[c]n1 + [CH2]N | 4.098 |
| C-C | [CH2]N + NCc1n[c]ccn1 | 3.993 |
| C-H | N[CH]c1nccc(CN)n1 + [H] | 3.325 |
| C-N | [CH2]c1nccc(CN)n1 + [NH2] | 3.312 |
| C-N | [NH2] + [CH2]c1ccnc(CN)n1 | 3.285 |
| C-H | N[CH]c1ccnc(CN)n1 + [H] | 3.267 |

## NCc1ccnc(F)n1

| bond | radicals formed | bond dissociation enthalpy (eV) |
| --- | --- | --- |
| C-F | NCc1ccn[c]n1 + [F] | 5.615 |
| C-H | NCc1[c]cnc(F)n1 + [H] | 5.034 |
| C-H | NCc1c[c]nc(F)n1 + [H] | 4.685 |
| N-H | [NH]Cc1ccnc(F)n1 + [H] | 4.328 |
| C-C | [CH2]N + Fc1n[c]ccn1 | 4.084 |
| C-N | [NH2] + [CH2]c1ccnc(F)n1 | 3.298 |
| C-H | N[CH]c1ccnc(F)n1 + [H] | 3.231 |

## NCc1ccnc(N)n1

| bond | radicals formed | bond dissociation enthalpy (eV) |
| --- | --- | --- |
| C-H | NCc1[c]cnc(N)n1 + [H] | 5.009 |
| C-N | NCc1ccn[c]n1 + [NH2] | 4.799 |
| C-H | NCc1c[c]nc(N)n1 + [H] | 4.606 |
| N-H | [NH]c1nccc(CN)n1 + [H] | 4.491 |
| N-H | [NH]Cc1ccnc(N)n1 + [H] | 4.319 |
| C-C | [CH2]N + Nc1n[c]ccn1 | 3.983 |
| C-H | N[CH]c1ccnc(N)n1 + [H] | 3.292 |
| C-N | [NH2] + [CH2]c1ccnc(N)n1 | 3.289 |

## NCc1nccc(-c2ccccc2)n1

| bond | radicals formed | bond dissociation enthalpy (eV) |
| --- | --- | --- |
| C-C | NCc1n[c]ccn1 + [c]1ccccc1 | 4.939 |
| C-H | NCc1nc[c]c(-c2ccccc2)n1 + [H] | 4.907 |
| C-H | NCc1nccc(-c2cc[c]cc2)n1 + [H] | 4.897 |
| C-H | NCc1nccc(-c2c[c]ccc2)n1 + [H] | 4.888 |
| C-H | NCc1nccc(-c2[c]cccc2)n1 + [H] | 4.838 |
| C-H | NCc1n[c]cc(-c2ccccc2)n1 + [H] | 4.619 |
| N-H | [NH]Cc1nccc(-c2ccccc2)n1 + [H] | 4.331 |
| C-C | [CH2]N + [c]1nccc(-c2ccccc2)n1 | 4.100 |
| C-N | [NH2] + [CH2]c1nccc(-c2ccccc2)n1 | 3.312 |
| C-H | N[CH]c1nccc(-c2ccccc2)n1 + [H] | 3.307 |

## NCc1nccc(C(=O)O)n1

| bond | radicals formed | bond dissociation enthalpy (eV) |
| --- | --- | --- |
| C-H | NCc1nc[c]c(C(=O)O)n1 + [H] | 5.089 |
| C-O | NCc1nccc([C]=O)n1 + [OH] | 4.898 |
| O-H | NCc1nccc(C([O])=O)n1 + [H] | 4.898 |
| C-H | NCc1n[c]cc(C(=O)O)n1 + [H] | 4.665 |
| N-H | [NH]Cc1nccc(C(=O)O)n1 + [H] | 4.360 |
| C-C | NCc1n[c]ccn1 + O=[C]O | 4.331 |
| C-C | [CH2]N + O=C(O)c1ccn[c]n1 | 4.169 |
| C-H | N[CH]c1nccc(C(=O)O)n1 + [H] | 3.299 |
| C-N | [NH2] + [CH2]c1nccc(C(=O)O)n1 | 3.297 |